Relaxed molecules, calculated positions (Å). Atoms in no particular order

Positions:
C1 -1.263 1.092 1.412
C2 -1.163 0.252 -0.859
H3 -0.497 1.070 -2.730
H4 2.915 -2.901 0.012
N5 -2.161 1.780 0.618
H6 0.904 -0.340 1.936
H7 0.417 1.668 -1.346
C8 1.223 -1.624 0.268
C9 2.684 -1.936 0.452
C10 0.737 -0.319 0.857
H11 -1.624 -0.614 -1.330
O12 -2.939 1.792 -1.543
H13 1.365 0.491 0.479
H14 -2.702 2.559 0.954
H15 2.933 -1.940 1.513
H16 0.693 0.025 -1.950
C17 -2.215 1.338 -0.696
H18 3.289 -1.161 -0.017
C19 -0.732 -0.068 0.585
O20 -0.987 1.368 2.552
H21 -1.288 -0.947 0.921
C22 -0.064 0.787 -1.773
O23 0.471 -2.373 -0.317

SMILES: CC(=O)C[C@H]1C(=O)NC(=O)[C@H]1C


Positions:
C1 0.549 -1.237 -0.960
H2 0.947 -0.904 1.173
C3 -0.983 0.628 -0.092
H4 -1.740 0.900 -0.819
H5 -0.246 -1.932 -0.745
H6 -1.916 1.847 1.498
C7 1.276 -0.613 0.187
H8 0.783 0.908 -1.341
C9 0.331 0.209 -0.651
O10 -1.483 -0.170 0.983
H11 -0.199 1.283 1.852
C12 -1.098 1.182 1.255
H13 2.332 -0.433 0.063
Cl14 1.445 -1.668 -2.403

SMILES: Cl[C@H]1C[C@@H]1[C@@H]1CO1


Positions:
F1 0.244 -4.359 1.249
C2 -0.068 0.395 0.443
S3 0.997 2.860 0.249
C4 0.242 3.643 -1.186
O5 0.395 -2.396 0.212
H6 0.934 4.411 -1.525
H7 0.930 0.087 0.150
C8 -0.849 -1.932 0.593
C9 0.509 -3.736 0.100
F10 1.743 -4.010 -0.258
C11 -1.067 -0.621 0.706
C12 -0.316 1.705 0.535
H13 0.103 2.883 -1.951
H14 -1.268 2.123 0.841
H15 -2.059 -0.320 1.011
H16 -0.706 4.095 -0.897
F17 -0.326 -4.233 -0.813
O18 2.159 2.091 -0.246
H19 -1.597 -2.686 0.787

SMILES: C[S@](=O)/C=C/C=C\OC(F)(F)F


Positions:
H1 1.312 0.129 1.543
H2 -3.161 0.900 0.161
H3 2.004 1.536 0.727
C4 -2.377 0.658 -0.560
H5 -2.730 -0.177 -1.170
B6 2.209 -0.301 -0.420
H7 -2.206 1.517 -1.201
H8 -1.547 -1.738 0.402
H9 -0.405 -1.028 1.558
B10 0.045 1.007 -0.082
H11 -2.130 -0.680 1.688
C12 -1.309 -0.844 0.985
H13 3.403 -0.413 -1.935
N14 -1.146 0.307 0.122
O15 2.093 -1.670 -0.435
C16 1.426 0.624 0.577
H17 1.513 -2.001 0.250
O18 3.020 0.256 -1.363
H19 -0.012 1.921 -0.849

SMILES: CN(C)BCB(O)O


Positions:
C1 -0.243 -1.076 -1.543
H2 -1.205 -1.247 -1.083
C3 -0.446 -0.547 1.677
N4 0.727 -0.175 2.516
C5 -0.798 0.593 0.723
H6 2.452 0.961 -1.401
C7 2.219 -0.681 -2.780
O8 1.823 -0.584 2.173
H9 -1.298 2.663 0.634
H10 1.706 -2.375 -4.003
H11 -2.521 2.770 2.875
H12 -1.276 -0.739 2.349
C13 0.588 -0.040 -1.133
C14 1.395 -1.722 -3.202
C15 1.823 0.155 -1.748
O16 -3.065 0.906 2.368
C17 -2.323 1.858 2.289
C18 -1.113 1.910 1.403
H19 -1.684 0.269 0.172
O20 0.511 0.543 3.484
H21 3.178 -0.523 -3.252
C22 0.171 -1.913 -2.580
O23 0.279 0.869 -0.153
H24 -0.478 -2.716 -2.895
H25 -0.264 2.270 1.986
H26 -0.156 -1.434 1.125

SMILES: O=CC[C@H](C[N+](=O)[O-])Oc1ccccc1


Positions:
O1 -2.342 2.703 0.312
C2 -2.161 1.660 -0.251
H3 2.612 -1.418 0.578
C4 0.237 1.364 -0.593
C5 1.032 2.348 0.128
H6 0.741 2.612 1.136
C7 -0.065 -1.455 -0.535
N8 -1.237 -0.596 -0.464
O9 -0.106 -1.619 1.833
H10 1.586 3.091 -0.427
H11 2.225 -2.649 1.805
H12 -0.356 -2.408 -0.983
H13 -0.816 0.761 1.141
C14 1.963 -2.260 0.827
C15 0.548 -1.766 0.825
O16 1.504 1.001 -0.035
H17 0.223 1.397 -1.679
H18 2.107 -3.024 0.062
H19 0.689 -1.018 -1.188
C20 -0.971 0.748 0.061
H21 -2.579 0.350 -1.493
O22 -2.946 1.219 -1.239
H23 -1.887 -1.041 0.177

SMILES: CC(=O)CN[C@H](C(=O)O)[C@H]1CO1